Geometry, calculated (isolated molecules, Å, at the energy minimum)

20
C10H8ClN
C -0.473 -0.531 -1.515
C 2.381 -2.169 -0.578
H 2.795 -0.676 -1.963
H -0.013 -0.033 3.088
C 2.010 -0.919 -1.247
H -1.395 2.030 3.099
H 0.704 -1.528 -2.917
C -1.735 1.959 0.984
N 2.649 -3.157 -0.040
C -1.197 1.500 2.180
H -1.944 1.675 -1.126
H 1.986 -0.130 -0.497
H 0.400 -1.240 0.982
C -0.421 0.348 2.163
C -0.174 -0.324 0.971
C -0.704 0.153 -0.231
H -1.334 -0.614 -2.168
C -1.507 1.297 -0.212
Cl -2.716 3.386 0.986
C 0.687 -1.028 -1.957
SMILES: N#CC/C=C\c1cccc(Cl)c1